Computed positions (Å) and forces (eV/Å, ±0.009), a distorted molecule. Atoms in the order of the SMILES, hydrogens last

NC(=O)/C=C/[C@H]1C[C@H]1Oc1ccccc1

Energy above the relaxed shape: 8.756 eV

atom x y z Fx Fy Fz
N1 2.320 0.449 -1.959 6.742 1.878 -9.233
C2 1.744 1.535 -2.366 1.999 7.778 -1.689
O3 2.361 2.526 -2.995 -1.953 -4.109 1.364
C4 0.462 1.876 -1.799 -4.277 -5.161 1.957
C5 -0.423 0.722 -1.362 1.353 13.294 0.000
C6 -1.752 1.042 -0.965 -4.278 -0.476 3.534
C7 -2.965 0.162 -1.452 2.634 1.605 4.448
C8 -2.386 0.033 0.321 15.021 -5.155 -22.678
O9 -1.711 -1.217 0.302 2.312 1.534 2.168
C10 -0.408 -1.127 1.086 -5.247 1.627 -1.802
C11 -0.065 -0.003 1.737 0.507 6.296 1.559
C12 1.075 0.204 2.586 -1.928 -9.390 -3.362
C13 1.708 -1.135 2.767 0.604 2.988 -0.527
C14 1.339 -2.252 2.026 -0.499 1.535 1.516
C15 0.198 -2.262 1.266 2.703 -1.235 0.592
H16 2.051 0.041 -1.257 -3.823 -5.430 9.085
H17 3.286 0.181 -2.297 -1.920 0.916 0.459
H18 0.039 2.878 -1.657 0.771 -0.456 -0.303
H19 -0.318 -0.151 -1.627 2.071 -8.956 -2.462
H20 -2.000 2.083 -0.660 0.355 -0.690 -0.712
H21 -2.605 -0.648 -2.043 -0.612 -0.682 -0.188
H22 -3.952 0.578 -1.385 -0.082 0.047 -0.727
H23 -2.910 0.186 0.923 -14.095 4.709 15.970
H24 -0.677 0.954 1.567 0.729 -1.711 0.081
H25 1.396 0.984 3.096 0.957 3.714 1.935
H26 2.630 -1.185 3.338 -0.203 -0.112 0.213
H27 1.788 -3.146 2.274 1.176 -1.768 0.141
H28 -0.092 -3.097 0.777 -1.016 -2.589 -1.338

Bond to hydrogen, length, relaxed length, force on H away from its neighbour:
N1–H16 0.855 1.004 11.249
N1–H17 1.058 1.004 -2.132
C4–H18 1.097 1.082 -0.753
C5–H19 0.918 1.085 9.461
C6–H20 1.113 1.082 -0.920
C7–H21 1.065 1.080 0.416
C7–H22 1.073 1.078 0.048
C8–H23 0.813 1.084 21.806
C11–H24 1.149 1.080 -1.826
C12–H25 0.986 1.081 4.252
C13–H26 1.086 1.080 -0.055
C14–H27 1.031 1.081 2.080
C15–H28 1.010 1.080 3.079